**Computed dissociation curves (gas phase, molecules kept rigid in the shapes that they have in contact, zero with the same shapes far apart, from a machine-learned potential, ±0.004 eV)**

OC=O and O=c1cc[nH]c(=O)[nH]1 (uracil), H···O:

distance (Å): interaction energy (eV)
1.26: -0.180
1.46: -0.736
1.66: -0.850
1.86: -0.791
2.06: -0.678
2.36: -0.505
2.66: -0.367
3.16: -0.217
3.66: -0.135
4.66: -0.060
5.66: -0.031
7.66: -0.012

C=C(C)CC#N and CO (methanol), N···H:

1.66: -0.085
1.86: -0.201
2.06: -0.226
2.26: -0.212
2.46: -0.186
2.76: -0.145
3.06: -0.111
3.56: -0.073
4.06: -0.049
5.06: -0.025
6.06: -0.015
8.06: -0.007

NC(=O)N[SiH3] and C#N (hydrogen cyanide), O···H:

1.57: -0.136
1.77: -0.282
1.97: -0.315
2.17: -0.298
2.37: -0.265
2.67: -0.212
2.97: -0.167
3.47: -0.116
3.97: -0.083
4.97: -0.047
5.97: -0.029
7.97: -0.014